**Calculated bond strengths of CC(C)(C)C1CCCC(C#N)N1 (isolated molecules, 298.15 K, ±2 kJ/mol)**

bond  radicals formed                                  bond dissociation enthalpy (kJ/mol)
C-C   methyl radical ([CH3]) + C[C](C)C1CCCC(C#N)N1    364.0
C-C   tert-butyl radical (C[C](C)C) + N#CC1CCC[CH]N1   335.4
C-C   CC(C)(C)C1CCC[CH]N1 + [C]#N                      473.5
C-H   [CH2]C(C)(C)C1CCCC(C#N)N1 + hydrogen atom ([H])  422.8
C-H   CC(C)(C)[C]1CCCC(C#N)N1 + hydrogen atom ([H])    387.6
C-H   CC(C)(C)C1[CH]CCC(C#N)N1 + hydrogen atom ([H])   417.9
C-H   CC(C)(C)C1C[CH]CC(C#N)N1 + hydrogen atom ([H])   416.7
C-H   CC(C)(C)C1CC[CH]C(C#N)N1 + hydrogen atom ([H])   424.7
C-H   CC(C)(C)C1CCC[C](C#N)N1 + hydrogen atom ([H])    346.8
N-H   CC(C)(C)C1CCCC(C#N)[N]1 + hydrogen atom ([H])    403.1